Conformers (calculated, gas phase, atoms numbered as in the SMILES, hydrogens last, from a machine-learned potential, ±0.4 kJ/mol):

**CO/N=C(\NN)c1nnc(OC(C)=O)o1**

conformer: shape | energy above the lowest (kJ/mol)
1: C1-O2-N3-C4 179°; N3-C4-N5-N6 -152°; C4-N5-N6-H20 -72°; N3-C4-C7-N8 -163°; N9-C10-O11-C12 -102° | 0.0
2: C1-O2-N3-C4 178°; N3-C4-N5-N6 43°; C4-N5-N6-H20 38°; N3-C4-C7-N8 -172°; N9-C10-O11-C12 102° | 5.2
3: C1-O2-N3-C4 177°; N3-C4-N5-N6 42°; C4-N5-N6-H20 38°; N3-C4-C7-N8 -170°; N9-C10-O11-C12 -104° | 5.3

**CO/N=C(/O)c1csc(C#Cc2cccnc2C(C)C)n1**

1: C1-O2-N3-C4 179°; N3-C4-O5-H25 179°; N3-C4-C6-C7 1°; N16-C17-C18-C19 -35°; hydrogen bond O5-H···N21 1.99 Å | 0.0
2: C1-O2-N3-C4 -179°; N3-C4-O5-H25 180°; N3-C4-C6-C7 1°; N16-C17-C18-C19 86°; hydrogen bond O5-H···N21 1.99 Å | 0.5
3: C1-O2-N3-C4 178°; N3-C4-O5-H25 179°; N3-C4-C6-C7 1°; N16-C17-C18-C19 56°; hydrogen bond O5-H···N21 2.00 Å | 3.0
4: C1-O2-N3-C4 180°; N3-C4-O5-H25 180°; N3-C4-C6-C7 1°; N16-C17-C18-C19 116°; hydrogen bond O5-H···N21 1.99 Å | 5.5
5: C1-O2-N3-C4 -179°; N3-C4-O5-H25 -180°; N3-C4-C6-C7 0°; N16-C17-C18-C19 117°; hydrogen bond O5-H···N21 1.99 Å | 6.3

**CO/N=C(\O)c1csc(C#Cc2cccnc2C(C)C)n1**

1: C1-O2-N3-C4 -179°; N3-C4-O5-H25 0°; N3-C4-C6-C7 -180°; N16-C17-C18-C19 75°; hydrogen bond O5-H···O2 1.93 Å | 0.0
2: C1-O2-N3-C4 180°; N3-C4-O5-H25 -180°; N3-C4-C6-C7 0°; N16-C17-C18-C19 62°; hydrogen bond O5-H···N21 2.07 Å | 1.6
3: C1-O2-N3-C4 179°; N3-C4-O5-H25 -179°; N3-C4-C6-C7 -1°; N16-C17-C18-C19 -32°; hydrogen bond O5-H···N21 2.07 Å | 1.7
4: C1-O2-N3-C4 178°; N3-C4-O5-H25 0°; N3-C4-C6-C7 -6°; N16-C17-C18-C19 -30°; hydrogen bond O5-H···O2 1.95 Å | 1.7
5: C1-O2-N3-C4 178°; N3-C4-O5-H25 -1°; N3-C4-C6-C7 -10°; N16-C17-C18-C19 -31°; hydrogen bond O5-H···O2 1.95 Å | 2.0

**CO/N=C(/SC)c1[nH]c(C)nc1OC(=O)OC**

1: C1-O2-N3-C4 178°; N3-C4-S5-C6 4°; N3-C4-C7-N8 5°; N11-C12-O13-C14 -90°; C12-O13-C14-O15 -2°; hydrogen bond N8-H···O2 1.99 Å | 0.0
2: C1-O2-N3-C4 178°; N3-C4-S5-C6 6°; N3-C4-C7-N8 7°; N11-C12-O13-C14 -93°; C12-O13-C14-O15 0°; hydrogen bond N8-H···O2 2.00 Å | 11.4

**CO/N=C(/c1nnon1)N(NCOc1ccccc1)C(=O)O**

1: C1-O2-N3-C4 175°; N3-C4-C5-N6 -5°; N3-C4-N10-N11 126°; C4-N10-N11-C12 -69°; N10-N11-C12-O13 63°; hydrogen bond N11-H···N9 2.29 Å | 0.0
2: C1-O2-N3-C4 177°; N3-C4-C5-N6 7°; N3-C4-N10-N11 -120°; C4-N10-N11-C12 63°; N10-N11-C12-O13 -66° | 2.6
3: C1-O2-N3-C4 177°; N3-C4-C5-N6 38°; N3-C4-N10-N11 48°; C4-N10-N11-C12 61°; N10-N11-C12-O13 173°; hydrogen bond N11-H···O2 2.14 Å | 11.7
4: C1-O2-N3-C4 177°; N3-C4-C5-N6 -142°; N3-C4-N10-N11 45°; C4-N10-N11-C12 56°; N10-N11-C12-O13 65°; hydrogen bond N11-H···O2 2.13 Å | 17.0
5: C1-O2-N3-C4 180°; N3-C4-C5-N6 2°; N3-C4-N10-N11 90°; C4-N10-N11-C12 117°; N10-N11-C12-O13 62° | 17.8

**CO/N=C(\c1nnon1)N(NCOc1ccccc1)C(=O)O**

1: C1-O2-N3-C4 -168°; N3-C4-C5-N6 71°; N3-C4-N10-N11 -158°; C4-N10-N11-C12 103°; N10-N11-C12-O13 -71°; hydrogen bond O22-H···N3 1.74 Å | 0.0
2: C1-O2-N3-C4 178°; N3-C4-C5-N6 105°; N3-C4-N10-N11 177°; C4-N10-N11-C12 110°; N10-N11-C12-O13 -178°; hydrogen bond O22-H···N3 1.72 Å | 6.6
3: C1-O2-N3-C4 167°; N3-C4-C5-N6 -152°; N3-C4-N10-N11 51°; C4-N10-N11-C12 88°; N10-N11-C12-O13 -67° | 12.4
4: C1-O2-N3-C4 -177°; N3-C4-C5-N6 132°; N3-C4-N10-N11 -19°; C4-N10-N11-C12 -80°; N10-N11-C12-O13 173° | 14.7
5: C1-O2-N3-C4 176°; N3-C4-C5-N6 -130°; N3-C4-N10-N11 18°; C4-N10-N11-C12 76°; N10-N11-C12-O13 177° | 19.4